Conformers of CC(C)(NC(=O)[C@H]1O[C@H](C(C)(C)C)C[C@@H]1O)C(=O)Nc1nncs1, calculated (isolated molecules, atoms numbered as in the SMILES, hydrogens last, machine-learned potential, ±0.004 eV)

conformer	shape	relative energy (eV)
1	C1-C2-N4-C5 -63°; C2-N4-C5-O6 1°; N4-C5-C7-O8 2°; O8-C9-C10-C11 62°; C14-C15-O16-H46 -167°; hydrogen bond O16-H···O6 2.28 Å	0.000
2	C1-C2-N4-C5 75°; C2-N4-C5-O6 -8°; N4-C5-C7-O8 11°; O8-C9-C10-C11 58°; C14-C15-O16-H46 175°	0.131
3	C1-C2-N4-C5 169°; C2-N4-C5-O6 5°; N4-C5-C7-O8 179°; O8-C9-C10-C11 180°; C14-C15-O16-H46 -46°; hydrogen bond N19-H···O6 1.83 Å	0.207
4	C1-C2-N4-C5 49°; C2-N4-C5-O6 6°; N4-C5-C7-O8 2°; O8-C9-C10-C11 61°; C14-C15-O16-H46 -170°; hydrogen bond N4-H···O8 2.09 Å; hydrogen bond N19-H···O6 1.80 Å	0.246
5	C1-C2-N4-C5 -178°; C2-N4-C5-O6 -15°; N4-C5-C7-O8 168°; O8-C9-C10-C11 -59°; C14-C15-O16-H46 72°	0.259